Computed geometry (isolated molecules, Å, at the energy minimum):

CS(=O)(=O)c1ccc2c(Cl)c[nH]c2c1, C9H8ClNO2S:

22
CS(=O)(=O)c1ccc2c(Cl)c[nH]c2c1 C9H8ClNO2S
H -0.15 -0.28 -4.64
C 1.86 0.12 -0.44
H -2.04 0.46 -0.06
C -0.92 -0.95 3.17
H 1.88 0.44 1.69
H -1.34 -0.85 4.17
H 0.09 -1.37 3.23
C 1.28 -0.17 -2.95
H 2.93 0.05 -0.54
C -0.97 0.35 -0.18
C -0.12 0.43 0.91
S -0.84 0.68 2.50
Cl 2.81 -0.37 -3.68
C 0.07 -0.16 -3.60
H -1.56 -1.57 2.55
O 0.09 1.43 3.30
C 1.28 0.33 0.80
H -1.90 0.09 -2.88
C 1.03 0.03 -1.56
O -2.19 1.14 2.32
N -0.93 0.02 -2.67
C -0.37 0.14 -1.42

Rotational constants (GHz): 1.528, 0.271, 0.243

CS(=O)(=O)c1ccc2c(N)c[nH]c2c1, C9H10N2O2S:

24
CS(=O)(=O)c1ccc2c(N)c[nH]c2c1 C9H10N2O2S
O -0.67 -3.34 1.86
H 1.54 2.84 -2.93
C -1.49 0.08 -0.67
S 0.32 -2.32 2.00
C 0.06 -1.11 0.75
C -1.25 -0.88 0.30
C -0.28 1.80 -2.20
O 1.72 -2.66 2.01
C -0.40 0.79 -1.19
N -1.37 2.39 -2.86
C -0.02 -1.45 3.50
H 2.76 1.37 -1.29
H -2.04 1.70 -3.19
C 1.16 -0.42 0.26
H -2.06 -1.47 0.70
H 2.15 -0.65 0.62
N 1.76 1.36 -1.38
C 0.91 0.53 -0.72
H 0.68 -0.63 3.60
H 0.11 -2.17 4.30
H -1.08 2.96 -3.65
H -2.49 0.27 -1.02
H -1.05 -1.10 3.48
C 1.04 2.12 -2.29

Rotational constants (GHz): 1.686, 0.341, 0.303

CS(=O)(=O)c1ccc2cc[nH]c2c1, C9H9NO2S:

22
CS(=O)(=O)c1ccc2cc[nH]c2c1 C9H9NO2S
C 1.32 -1.23 -0.63
C -1.22 2.99 1.10
C 0.42 0.92 -1.20
H -1.95 3.78 1.25
O -1.99 2.67 -1.35
H 2.23 0.15 -2.02
H -1.06 2.42 2.01
H 3.05 -2.59 -1.08
H -1.65 -0.65 1.03
C 0.21 -1.44 0.23
S -1.90 1.92 -0.13
C 1.51 -3.26 0.32
O -3.07 1.31 0.43
N 0.36 -2.68 0.79
H -0.28 3.40 0.73
C -0.80 -0.49 0.40
H 0.44 1.85 -1.76
H -0.28 -3.10 1.44
C 2.13 -2.40 -0.55
C -0.67 0.68 -0.33
H 1.80 -4.24 0.64
C 1.41 -0.03 -1.35

Rotational constants (GHz): 1.929, 0.426, 0.379

CSc1c[nH]c2cc(-c3ccccc3)ccc12, C15H13NS:

30
CSc1c[nH]c2cc(-c3ccccc3)ccc12 C15H13NS
H -2.51 -1.33 2.43
H 0.73 -4.31 -1.14
H -2.99 -3.60 1.48
C -0.73 0.34 0.93
H 0.03 -5.40 0.08
H 0.15 -1.84 -2.20
C 0.83 3.01 -1.06
C -1.65 -2.98 -0.17
C 0.70 2.19 0.06
H 1.06 2.05 2.17
H 1.45 4.91 -1.82
C 0.43 0.03 -1.18
H 0.48 2.66 -2.02
C -0.04 -5.05 -0.95
C -1.24 -0.94 0.77
C 1.36 4.29 -0.95
H 2.00 4.31 2.38
H 1.10 0.43 -1.93
C -0.09 -1.24 -1.33
H 0.08 -5.88 -1.63
C 1.67 3.96 1.41
C 1.79 4.77 0.29
N -2.11 -1.65 1.58
C -2.34 -2.88 1.01
C 1.13 2.68 1.30
H -0.99 0.96 1.78
C -0.94 -1.74 -0.34
S -1.68 -4.34 -1.26
H 2.20 5.76 0.38
C 0.12 0.83 -0.06

Rotational constants (GHz): 1.334, 0.186, 0.171

CSc1c[nH]c2cc(C#N)ccc12, C10H8N2S:

21
CSc1c[nH]c2cc(C#N)ccc12 C10H8N2S
H -1.42 -2.72 2.16
C -0.33 1.74 -1.42
C 0.29 0.10 0.29
C 1.33 0.00 -1.87
C -1.02 0.79 1.98
C 0.73 1.63 -3.61
C -0.34 -2.85 2.05
H -1.87 2.39 0.90
N 0.87 2.04 -4.68
C 1.19 -0.51 -0.59
H -0.01 -3.70 2.63
H 2.02 -0.44 -2.57
N -1.24 1.62 0.91
C 0.57 1.12 -2.28
C -0.45 1.22 -0.14
H -0.09 -3.01 1.00
H 1.78 -1.36 -0.27
S 0.53 -1.41 2.70
H -1.54 0.93 2.91
C -0.09 -0.16 1.65
H -0.90 2.60 -1.75

Rotational constants (GHz): 1.771, 0.396, 0.338

CSc1c[nH]c2cc(C(C)C)ccc12, C12H15NS:

29
CSc1c[nH]c2cc(C(C)C)ccc12 C12H15NS
H 2.86 -2.66 2.37
H -1.73 -1.70 0.25
H -0.94 3.58 -2.74
C -0.79 2.58 -2.32
H -0.35 -3.98 -0.62
H -1.70 2.01 -2.48
H -1.71 4.39 -0.48
C 1.28 -0.24 0.86
H 1.17 -4.81 -0.20
C -0.95 -0.95 0.26
C 0.29 -1.24 0.84
C 0.85 -2.40 1.48
C 1.07 1.03 0.32
S 0.06 -3.94 1.76
C -1.54 3.39 -0.07
C -1.16 0.30 -0.27
H -1.28 3.49 0.99
C -0.16 1.30 -0.25
H -0.40 -5.59 0.13
H 0.01 2.10 -2.89
H -2.12 0.53 -0.72
C 0.13 -4.64 0.09
H -2.48 2.84 -0.13
H 0.48 3.25 -0.74
C 2.12 -2.07 1.86
H 3.24 -0.28 1.67
C -0.44 2.67 -0.84
H 1.84 1.79 0.35
N 2.38 -0.77 1.49

Rotational constants (GHz): 1.394, 0.315, 0.282